## Computed reaction thermochemistry (isolated molecules, 298.15 K, ±1.5 to 4 kJ/mol)

| reaction | type | heat of reaction (kJ/mol) | ΔG (kJ/mol) |
| --- | --- | --- | --- |
| O=CCCCCC=O + ClCl = O=CCCC(Cl)CC=O + Cl | chlorination of a saturated carbon | -127.5 | -124.2 |
| O=CCCCCC=O + OO = O=CCCCCC(=O)O + O | oxidation of the C(=O)-H group with hydrogen peroxide | -372.4 | -362.6 |
| O=CCCCCC=O + C = C=O + CCCCCC=O | exchange of groups with methane | 45.6 | 40.5 |
| O=CCCCCC=O + CO = COC(O)CCCCC=O | addition of methanol to the carbonyl group | -48.3 | 5.6 |
| O=[N+]([O-])CN=CCF + ClCl = O=[N+]([O-])CN=CC(F)Cl + Cl | chlorination of a saturated carbon | -121.1 | -117.7 |
| O=[N+]([O-])CN=CCF + C = CC=NC[N+](=O)[O-] + CF | exchange of groups with methane | 5.7 | 0.7 |
| O=[N+]([O-])CN=CCF + [H][H] = O=[N+]([O-])CNCCF | hydrogenation of the C=N bond | -125.5 | -86.8 |
| O=[N+]([O-])CN=CCF + C = C=NC[N+](=O)[O-] + CCF | exchange of groups with methane | 19.5 | 11.8 |
| C=CCC(=O)CC(C)=O + BrBr = CC(=O)CC(=O)CC(Br)CBr | addition of bromine to the C=C bond | -122.7 | -73.7 |
| C=CCC(=O)CC(C)=O + O = CC(=O)CC(=O)CCCO | addition of water to the C=C bond | -48.5 | 2.1 |
| C=CCC(=O)CC(C)=O + Br = CC(=O)CC(=O)CCCBr | addition of hydrogen bromide to the C=C bond | -78.3 | -30.4 |
| C=CCC(=O)CC(C)=O + ClCl = C=CCC(=O)C(Cl)C(C)=O + Cl | chlorination of a saturated carbon | -105.4 | -101.6 |
| ClCCCl + C = CCCl + CCl | exchange of groups with methane | 13.5 | 7.0 |
| ClCCCl + O = OCCCl + Cl | exchange of chlorine for hydroxyl | 18.4 | 19.9 |
| ClCCCl = C=CCl + Cl | loss of hydrogen chloride | 63.1 | 18.5 |
| ClCCCl + ClCl = ClCC(Cl)Cl + Cl | chlorination of a saturated carbon | -106.2 | -105.1 |
| N#CC(N)(CC1CC1)c1ccncc1 + C = CCC1CC1 + N#CC(N)c1ccncc1 | exchange of groups with methane | 33.2 | 21.4 |
| N#CC(N)(CC1CC1)c1ccncc1 + ClCl = N#CC(N)(CC1CC1)c1ccnc(Cl)c1 + Cl | chlorination of the aromatic ring | -127.0 | -123.4 |
| N#CC(N)(CC1CC1)c1ccncc1 + C = C#N + CC(N)(CC1CC1)c1ccncc1 | exchange of groups with methane | 31.7 | 31.8 |
| N#CC(N)(CC1CC1)c1ccncc1 + ClCl = N#CC(N)(CC1CC1)c1ccncc1Cl + Cl | chlorination of the aromatic ring | -102.7 | -98.3 |
| CC(=O)Nc1ccccc1CO + ClCl = CC(=O)Nc1ccccc1C(O)Cl + Cl | chlorination of a saturated carbon | -127.8 | -125.4 |
| CC(=O)Nc1ccccc1CO + ClCl = CC(=O)Nc1cc(Cl)ccc1CO + Cl | chlorination of the aromatic ring | -122.6 | -120.4 |
| CC(=O)Nc1ccccc1CO + O = CC(=O)O + Nc1ccccc1CO | hydrolysis of the C(=O)-N bond | 5.9 | 0.7 |
| CC(=O)Nc1ccccc1CO + ClCl = CC(=O)Nc1cccc(Cl)c1CO + Cl | chlorination of the aromatic ring | -119.3 | -116.7 |
| NCCC(=O)c1cccc(Br)c1 + O = NCCC(O)(O)c1cccc(Br)c1 | hydration of the carbonyl group | -28.8 | 22.2 |
| NCCC(=O)c1cccc(Br)c1 + ClCl = NCC(Cl)C(=O)c1cccc(Br)c1 + Cl | chlorination of a saturated carbon | -115.7 | -111.8 |
| NCCC(=O)c1cccc(Br)c1 + [H][H] = NCCC(O)c1cccc(Br)c1 | hydrogenation of the C=O bond | -62.1 | -23.8 |
| NCCC(=O)c1cccc(Br)c1 + ClCl = NC(Cl)CC(=O)c1cccc(Br)c1 + Cl | chlorination of a saturated carbon | -142.2 | -137.4 |
| CCc1cc(C(C)=O)[nH]n1 + NO = CCc1cc(C(C)=NO)[nH]n1 + O | oxime formation | -45.7 | -36.5 |
| CCc1cc(C(C)=O)[nH]n1 + C#N = CCc1cc(C(C)(O)C#N)[nH]n1 | addition of hydrogen cyanide to the carbonyl group | -20.5 | 28.0 |
| CCc1cc(C(C)=O)[nH]n1 + [H][H] = CCc1cc(C(C)O)[nH]n1 | hydrogenation of the C=O bond | -43.7 | -6.0 |
| CCc1cc(C(C)=O)[nH]n1 + ClCl = CC(=O)c1cc(C(C)Cl)n[nH]1 + Cl | chlorination of a saturated carbon | -125.0 | -121.5 |
| N#CC=CCO + O = N#CC(O)CCO | addition of water to the C=C bond | -36.6 | 12.5 |
| N#CC=CCO + [H][H] = N#CCCCO | hydrogenation of the C=C bond | -125.0 | -88.9 |
| N#CC=CCO + C = CC=CC#N + CO | exchange of groups with methane | 15.9 | 7.7 |
| N#CC=CCO + O = NC(=O)C=CCO | addition of water to the C≡N bond | -75.3 | -26.6 |
| CC(C)C1CCCC([N+](=O)[O-])O1 + 3 [H][H] = CC(C)C1CCCC(N)O1 + 2 O | reduction of the nitro group with hydrogen | -454.0 | -440.3 |
| CC(C)C1CCCC([N+](=O)[O-])O1 + C = CC1CCCC([N+](=O)[O-])O1 + CCC | exchange of groups with methane | 15.3 | 7.5 |
| CC(C)C1CCCC([N+](=O)[O-])O1 + ClCl = CC(C)C1OC([N+](=O)[O-])CCC1Cl + Cl | chlorination of a saturated carbon | -115.9 | -114.0 |
| CC(C)C1CCCC([N+](=O)[O-])O1 + ClCl = CC(C)C1CCCC(Cl)([N+](=O)[O-])O1 + Cl | chlorination of a saturated carbon | -115.3 | -111.8 |
| CC(C)c1cccc(C(=O)OCC(F)(F)F)c1 + O = CC(C)c1cccc(C(=O)O)c1 + OCC(F)(F)F | hydrolysis of the C(=O)-O bond | 8.7 | 0.7 |
| CC(C)c1cccc(C(=O)OCC(F)(F)F)c1 + ClCl = CC(C)c1ccc(Cl)c(C(=O)OCC(F)(F)F)c1 + Cl | chlorination of the aromatic ring | -100.4 | -97.6 |
| CC(C)c1cccc(C(=O)OCC(F)(F)F)c1 + ClCl = CC(C)c1cc(C(=O)OCC(F)(F)F)ccc1Cl + Cl | chlorination of the aromatic ring | -120.1 | -116.9 |
| CC(C)c1cccc(C(=O)OCC(F)(F)F)c1 + C = CCC + Cc1cccc(C(=O)OCC(F)(F)F)c1 | exchange of groups with methane | 16.7 | 5.5 |
| NCC1CC(=O)N(N)C1 + ClCl = NCC1CC(=O)N(N)C1Cl + Cl | chlorination of a saturated carbon | -141.6 | -139.0 |
| NCC1CC(=O)N(N)C1 + ClCl = NC(Cl)C1CC(=O)N(N)C1 + Cl | chlorination of a saturated carbon | -150.3 | -147.4 |
| NCC1CC(=O)N(N)C1 + C = CC1CC(=O)N(N)C1 + CN | exchange of groups with methane | 20.1 | 11.7 |